Relaxed molecules, calculated positions (pm). Atoms in no particular order

atom  x (pm)  y (pm)  z (pm)
H1    -238.5  -141.2  203.6
O2    -102.5  -108.2  356.6
H3    9.6     28.3    158.3
N4    262.1   128.9   -254.5
O5    51.2    169.6   -331.0
C6    128.0   121.4   -250.0
C7    -68.7   37.3    -112.9
C8    -164.6  -67.5   237.1
H9    306.0   176.1   -331.3
C10   -130.3  -2.6    -0.4
H11   -238.8  -1.8    -0.2
H12   -125.8  71.1    -198.2
H13   -216.2  26.3    257.5
C14   76.8    43.1    -128.0
C15   -63.0   -47.4   126.7
O16   2.3     -172.6  111.3
H17   -43.4   -180.1  332.5
H18   81.4    -154.6  59.3
H19   316.3   83.0    -183.7
O20   158.0   -9.1    -53.0

Bonds of each atom but hydrogen, with their lengths:
O2: C8 140.7, H17 96.1
N4: C6 134.4, H9 100.3, H19 100.3
O5: C6 121.6
C6: N4 134.4, O5 121.6, C14 153.7
C7: C10 134.3, H12 108.1, C14 146.4
C8: H1 109.6, O2 140.7, H13 109.0, C15 151.4
C10: C7 134.3, H11 108.5, C15 150.6
C14: C6 153.7, C7 146.4, O20 122.2
C15: H3 109.5, C8 151.4, C10 150.6, O16 142.0
O16: C15 142.0, H18 96.4
O20: C14 122.2

Double bonds: O5=C6, C7=C10, C14=O20

SMILES: NC(=O)C(=O)/C=C\[C@H](O)CO

Atoms in the order of the SMILES: N4, C6, O5, C14, O20, C7, C10, C15, O16, C8, O2


atom  x (pm)  y (pm)  z (pm)
C1    66.5    -0.4    -46.4
H2    -166.1  -138.2  -38.5
F3    202.6   138.3   404.5
C4    284.6   129.9   298.7
H5    242.7   -123.9  216.8
H6    -421.4  -77.7   -189.3
C7    -226.4  55.9    -86.5
C8    -359.9  -165.7  -208.5
O9    -225.5  -129.3  -235.7
F10   382.7   45.5    332.6
C11   211.5   84.5    176.0
H12   166.0   283.6   110.8
H13   37.0    208.5   -85.8
C14   197.1   -51.5   150.8
H15   114.3   -199.0  19.7
C16   124.8   -93.2   40.0
H17   22.8    -142.5  -201.2
C18   -161.1  -71.5   -125.5
C19   154.1   178.1   90.9
C20   -15.2   -47.6   -163.5
H21   -396.5  -217.0  -296.8
N22   -278.4  155.3   -58.6
F23   339.6   250.6   282.6
C24   82.0    135.4   -19.9
H25   -12.4   24.5    -245.1
H26   -365.1  -232.9  -122.4

Bonds of each atom but hydrogen, with their lengths:
C1: C16 139.6, C20 150.4, C24 139.2
F3: C4 134.1
C4: F3 134.1, F10 133.8, C11 149.9, F23 133.6
C7: C18 148.4, N22 115.6
C8: H6 109.1, O9 141.9, H21 108.5, H26 109.3
O9: C8 141.9, C18 140.1
F10: C4 133.8
C11: C4 149.9, C14 139.1, C19 138.9
C14: H5 108.1, C11 139.1, C16 138.7
C16: C1 139.6, C14 138.7, H15 108.2
C18: H2 109.7, C7 148.4, O9 140.1, C20 152.6
C19: C11 138.9, H12 108.0, C24 138.9
C20: C1 150.4, H17 109.0, C18 152.6, H25 108.9
N22: C7 115.6
F23: C4 133.6
C24: C1 139.2, H13 108.2, C19 138.9

Triple bond: C7#N22
Aromatic bonds: C1:C16, C1:C24, C11:C14, C11:C19, C14:C16, C19:C24

SMILES: CO[C@H](C#N)Cc1ccc(C(F)(F)F)cc1

Atoms in the order of the SMILES: C8, O9, C18, C7, N22, C20, C1, C16, C14, C11, C4, F23, F10, F3, C19, C24


atom  x (pm)  y (pm)  z (pm)
C1    99.6    362.4   326.6
N2    112.1   31.8    -118.6
H3    69.5    -344.0  -267.8
C4    -68.6   -112.1  -318.2
H5    130.8   -300.8  -107.6
C6    39.1    97.1    68.5
C7    113.2   288.0   210.4
H8    179.8   -207.9  -249.3
C9    12.5    -56.0   -90.4
H10   171.4   32.9    -199.5
H11   -110.0  -291.3  -25.7
H12   -134.4  68.8    278.3
C13   96.6    -260.7  -202.9
H14   11.7    -55.9   -366.2
N15   130.4   125.3   -24.2
H16   -118.0  -62.2   86.0
C17   -139.0  -248.6  -121.7
H18   -226.8  -185.9  -106.6
C19   -71.2   232.5   401.0
C20   -65.8   151.7   288.1
H21   -154.0  -45.6   -306.4
H22   188.0   313.3   136.8
H23   -166.6  -330.2  -188.4
H24   164.4   447.1   344.5
C25   -24.3   -168.7  -182.9
H26   -144.1  212.4   478.4
N27   9.4     336.8   422.0
C28   -37.6   -16.1   31.5
H29   -96.9   -193.5  -385.1
C30   28.6    179.1   189.4

Bonds of each atom but hydrogen, with their lengths:
C1: C7 138.6, H24 108.1, N27 133.8
N2: C9 135.7, H10 100.3, N15 134.1
C4: H14 109.1, H21 108.9, C25 153.2, H29 109.1
C6: N15 133.1, C28 141.7, C30 146.5
C7: C1 138.6, H22 107.9, C30 139.5
C9: N2 135.7, C25 150.4, C28 137.7
C13: H3 109.0, H5 108.9, H8 108.9, C25 153.2
N15: N2 134.1, C6 133.1
C17: H11 109.0, H18 108.9, H23 108.9, C25 152.6
C19: C20 138.9, H26 108.2, N27 133.5
C20: H12 108.0, C19 138.9, C30 139.3
C25: C4 153.2, C9 150.4, C13 153.2, C17 152.6
N27: C1 133.8, C19 133.5
C28: C6 141.7, C9 137.7, H16 107.5
C30: C6 146.5, C7 139.5, C20 139.3

Aromatic bonds: C1:C7, C1:N27, N2:C9, N2:N15, C6:N15, C6:C28, C7:C30, C9:C28, C19:C20, C19:N27, C20:C30

SMILES: CC(C)(C)c1cc(-c2ccncc2)n[nH]1

Atoms in the order of the SMILES: C17, C25, C13, C4, C9, C28, C6, C30, C20, C19, N27, C1, C7, N15, N2